Isomers of C7H15FNOP (calculated, gas phase, 298.15 K, ±0.9 kJ/mol)

isomer              ΔH relative to the lowest isomer listed (kJ/mol)
CO/C(CP(C)C)=N/CCF  0.0
CO/C(CP(C)C)=N\CCF  19.2